Isomers, calculated (gas phase, 298.15 K)

C6H10FN3Si (±0.5 kcal/mol)

{"isomer": "C[Si](C)(C)c1cc(F)nnn1", "delta_h_relative_to_the_lowest_isomer_listed_kcal_per_mol": 16.4}
{"isomer": "C[Si](C)(C)c1cnnc(F)n1", "delta_h_relative_to_the_lowest_isomer_listed_kcal_per_mol": 0.0}

C14H27NO2 (±0.3 kcal/mol)

{"isomer": "CCCN(C)[C@H]1[C@H]2CCO[C@@H]2O[C@H]1C(C)(C)C", "delta_h_relative_to_the_lowest_isomer_listed_kcal_per_mol": 21.7}
{"isomer": "CCCN(C)[C@H]1[C@@H]2CCO[C@H]2O[C@H]1C(C)(C)C", "delta_h_relative_to_the_lowest_isomer_listed_kcal_per_mol": 18.9}
{"isomer": "CCCN(C)[C@H]1[C@H]2CCO[C@H]2O[C@H]1C(C)(C)C", "delta_h_relative_to_the_lowest_isomer_listed_kcal_per_mol": 7.0}
{"isomer": "CCCN(C)[C@H]1[C@H]2CCO[C@H]2O[C@@H]1C(C)(C)C", "delta_h_relative_to_the_lowest_isomer_listed_kcal_per_mol": 0.0}

C9H6F3NO3 (±0.3 kcal/mol)

{"isomer": "O=[N+]([O-])[C@H]1O[C@H]1c1ccc(C(F)(F)F)cc1", "delta_h_relative_to_the_lowest_isomer_listed_kcal_per_mol": 1.4}
{"isomer": "O=[N+]([O-])[C@H]1O[C@@H]1c1ccc(C(F)(F)F)cc1", "delta_h_relative_to_the_lowest_isomer_listed_kcal_per_mol": 0.0}

C14H15N5O3S2 (±0.3 kcal/mol)

{"isomer": "CNc1cnc2c(c1)S[C@H]([N+](=O)[O-])C[C@@]2(C)C(=O)Nc1nccs1", "delta_h_relative_to_the_lowest_isomer_listed_kcal_per_mol": 0.7}
{"isomer": "CNc1cnc2c(c1)S[C@H]([N+](=O)[O-])C[C@]2(C)C(=O)Nc1nccs1", "delta_h_relative_to_the_lowest_isomer_listed_kcal_per_mol": 0.0}

C9H16N2O2S (±0.6 kcal/mol)

{"isomer": "C#C[C@H]1[C@@H](CN)CCC[C@H]1S(N)(=O)=O", "delta_h_relative_to_the_lowest_isomer_listed_kcal_per_mol": 48.7}
{"isomer": "NC(=O)[C@H]1SCCCCC[C@H]1/C=N/O", "delta_h_relative_to_the_lowest_isomer_listed_kcal_per_mol": 41.0}
{"isomer": "COC(=O)[C@H]1CC[C@@H]2CSCN[C@H]2N1", "delta_h_relative_to_the_lowest_isomer_listed_kcal_per_mol": 9.9}
{"isomer": "CSCNC(=O)[C@H](CC1CC1)C(N)=O", "delta_h_relative_to_the_lowest_isomer_listed_kcal_per_mol": 9.8}
{"isomer": "CS[C@H]1[C@H]2CCN[C@H]2O[C@H]1NC(C)=O", "delta_h_relative_to_the_lowest_isomer_listed_kcal_per_mol": 7.7}
{"isomer": "NC[C@H]1NCC[C@H]2SC[C@@H](C(=O)O)[C@@H]12", "delta_h_relative_to_the_lowest_isomer_listed_kcal_per_mol": 0.0}

C8H10N2O (±0.5 kcal/mol)

{"isomer": "CC(=O)CC[C@H](C#N)CC#N", "delta_h_relative_to_the_lowest_isomer_listed_kcal_per_mol": 21.5}
{"isomer": "CCc1cnc(C(C)=O)nc1", "delta_h_relative_to_the_lowest_isomer_listed_kcal_per_mol": 16.8}
{"isomer": "CCc1ccnc(C(C)=O)n1", "delta_h_relative_to_the_lowest_isomer_listed_kcal_per_mol": 14.1}
{"isomer": "NC(=O)CCc1cccnc1", "delta_h_relative_to_the_lowest_isomer_listed_kcal_per_mol": 0.0}

C6H13N3O2 (±0.5 kcal/mol)

{"isomer": "O=[N+]([O-])C1CNCCCNC1", "delta_h_relative_to_the_lowest_isomer_listed_kcal_per_mol": 86.1}
{"isomer": "C[C@H]1[C@H](NO)CCN1/C=N/O", "delta_h_relative_to_the_lowest_isomer_listed_kcal_per_mol": 84.4}
{"isomer": "NN[C@H]1CNC[C@H](C(=O)O)C1", "delta_h_relative_to_the_lowest_isomer_listed_kcal_per_mol": 22.4}
{"isomer": "CC(=O)NNC(=O)NC(C)C", "delta_h_relative_to_the_lowest_isomer_listed_kcal_per_mol": 0.0}

C16H17N7O (±1 kcal/mol)

{"isomer": "C#Cc1cc(/C(=N\\O)N(CN)[C@H](C#C)CCc2ccn[nH]2)cnn1", "delta_h_relative_to_the_lowest_isomer_listed_kcal_per_mol": 165.3}
{"isomer": "CO[C@H]1CCC[C@@H]1C#Cc1cc(Cc2nnc[nH]2)c2nn[nH]c2n1", "delta_h_relative_to_the_lowest_isomer_listed_kcal_per_mol": 73.5}
{"isomer": "CN(C)c1c(/N=N/c2ncno2)cc(N)cc1Nc1ccccc1", "delta_h_relative_to_the_lowest_isomer_listed_kcal_per_mol": 71.9}
{"isomer": "Cc1cc(CCCN(C(=O)n2ncnn2)c2ccccc2)cnn1", "delta_h_relative_to_the_lowest_isomer_listed_kcal_per_mol": 50.5}
{"isomer": "Cc1cc(C#N)c([C@H](O)[C@H]2C[C@@H](/C=N/c3cnncn3)CN2)cn1", "delta_h_relative_to_the_lowest_isomer_listed_kcal_per_mol": 50.1}
{"isomer": "C=C(/C=N/[C@H]1CCCc2[nH]cnc21)n1ncc2nc(CO)ncc21", "delta_h_relative_to_the_lowest_isomer_listed_kcal_per_mol": 35.1}
{"isomer": "O=C(Nc1ccncn1)N[C@H](CCc1ccccc1)c1cnn[nH]1", "delta_h_relative_to_the_lowest_isomer_listed_kcal_per_mol": 0.0}